**Calculated vibrations (gas phase, harmonic)**

C=C(NC(=O)c1ccc(NN)c(CO)c1)c1cc(F)on1, C13H13FN4O3

Frequencies (harmonic, cm-1): 15, 36, 42, 57, 74, 102, 105, 144, 149, 162, 184, 210, 234, 254, 290, 306, 325, 335, 347, 377, 384, 426, 457, 484, 515, 548, 557, 559, 580, 592, 641, 649, 669, 697, 700, 736, 747, 765, 782, 786, 825, 836, 864, 896, 943, 947, 953, 960, 970, 980, 989, 1006, 1040, 1049, 1109, 1131, 1159, 1198, 1207, 1221, 1268, 1281, 1321, 1329, 1330, 1354, 1361, 1373, 1418, 1430, 1460, 1500, 1510, 1511, 1517, 1558, 1582, 1632, 1663, 1679, 1692, 1698, 1737, 3046, 3099, 3173, 3188, 3188, 3209, 3304, 3307, 3450, 3560, 3582, 3617, 3831
Zero-point energy: 163.1 kcal/mol
Entropy at 298.15 K (vibrations below 60 cm^-1 counted as 60): 593.2 J/(mol K)
Rotational constants (GHz): 0.696, 0.114, 0.100

C=C(NC(C)=O)[C@H]1NCSc2nc3c(nc21)[C@H](Cl)C[C@@H]3C(F)F, C14H15ClF2N4OS

Frequencies (harmonic, cm-1): 17, 37, 41, 55, 61, 64, 82, 86, 97, 107, 154, 172, 187, 190, 234, 249, 275, 288, 308, 321, 344, 370, 409, 411, 441, 448, 472, 514, 521, 535, 568, 596, 610, 616, 634, 640, 660, 680, 708, 716, 728, 756, 798, 832, 850, 872, 886, 912, 940, 957, 973, 985, 1014, 1024, 1061, 1063, 1075, 1076, 1111, 1128, 1170, 1176, 1184, 1196, 1214, 1242, 1253, 1258, 1282, 1292, 1307, 1311, 1319, 1329, 1356, 1362, 1367, 1396, 1405, 1418, 1425, 1442, 1451, 1477, 1488, 1496, 1498, 1509, 1552, 1582, 1597, 1700, 1744, 3025, 3049, 3053, 3068, 3088, 3091, 3121, 3124, 3132, 3148, 3160, 3169, 3259, 3489, 3632
Zero-point energy: 180.6 kcal/mol
Entropy at 298.15 K (vibrations below 60 cm^-1 counted as 60): 643.3 J/(mol K)
Rotational constants (GHz): 0.314, 0.186, 0.143

C=C(NC(C)=O)[C@H]1NCSc2nc3c(nc21)[C@@H](Cl)C[C@@H]3C(F)F, C14H15ClF2N4OS

Frequencies (harmonic, cm-1): 7, 22, 30, 41, 60, 61, 69, 76, 88, 121, 132, 164, 167, 194, 208, 245, 267, 298, 317, 350, 382, 397, 400, 416, 444, 456, 487, 494, 545, 572, 577, 589, 626, 641, 654, 657, 685, 695, 715, 732, 749, 759, 801, 807, 835, 851, 904, 908, 938, 957, 971, 982, 991, 1001, 1052, 1056, 1058, 1066, 1086, 1114, 1164, 1170, 1179, 1183, 1219, 1235, 1248, 1253, 1258, 1276, 1290, 1311, 1314, 1325, 1344, 1362, 1368, 1397, 1406, 1418, 1428, 1434, 1459, 1477, 1480, 1489, 1497, 1499, 1551, 1591, 1593, 1702, 1761, 3049, 3057, 3057, 3074, 3080, 3120, 3138, 3140, 3144, 3153, 3155, 3186, 3296, 3529, 3606
Zero-point energy: 180.7 kcal/mol
Entropy at 298.15 K (vibrations below 60 cm^-1 counted as 60): 648.7 J/(mol K)
Rotational constants (GHz): 0.378, 0.115, 0.106

C=C(NC(C)=O)OC(=O)[C@H]1[C@@H](C=O)C[C@H]1N(CO)c1nn[nH]n1, C12H16N6O5

Frequencies (harmonic, cm-1): 18, 23, 44, 46, 57, 60, 73, 82, 97, 112, 125, 130, 145, 162, 183, 198, 235, 249, 259, 294, 309, 354, 360, 378, 416, 467, 476, 502, 516, 531, 542, 577, 590, 616, 646, 672, 693, 714, 734, 760, 766, 774, 789, 836, 861, 884, 901, 929, 947, 968, 982, 986, 1009, 1035, 1041, 1051, 1056, 1060, 1074, 1084, 1099, 1131, 1151, 1171, 1178, 1193, 1216, 1231, 1245, 1259, 1265, 1267, 1293, 1297, 1344, 1348, 1396, 1404, 1408, 1411, 1413, 1420, 1444, 1459, 1484, 1497, 1498, 1508, 1516, 1593, 1613, 1728, 1765, 1780, 1792, 2931, 3058, 3061, 3062, 3091, 3118, 3133, 3138, 3155, 3158, 3182, 3193, 3313, 3510, 3665, 3759
Zero-point energy: 189.9 kcal/mol
Entropy at 298.15 K (vibrations below 60 cm^-1 counted as 60): 660.3 J/(mol K)
Rotational constants (GHz): 0.291, 0.217, 0.148

C=C(NC(C)=O)OC(=O)c1ncsc1C(N)=O, C9H9N3O4S

Frequencies (harmonic, cm-1): 15, 26, 38, 46, 61, 80, 98, 120, 146, 192, 205, 235, 249, 302, 346, 366, 436, 443, 454, 477, 496, 533, 554, 584, 624, 634, 644, 670, 696, 704, 723, 779, 806, 836, 854, 877, 882, 901, 960, 986, 1009, 1050, 1059, 1097, 1155, 1220, 1232, 1279, 1313, 1347, 1405, 1409, 1422, 1464, 1478, 1496, 1526, 1539, 1630, 1725, 1735, 1749, 1781, 3056, 3132, 3168, 3195, 3226, 3308, 3499, 3628, 3698
Zero-point energy: 115.9 kcal/mol
Entropy at 298.15 K (vibrations below 60 cm^-1 counted as 60): 556.5 J/(mol K)
Rotational constants (GHz): 0.907, 0.207, 0.180